Computed reaction energies (isolated molecules, 298.15 K, ±0.7 kcal/mol)

reaction	heat of reaction (kcal/mol)
O=[N+]([O-])c1cccc(NCO)c1 + 3 hydrogen ([H][H]) ⇌ Nc1cccc(NCO)c1 + 2 water (O)	-109.4
O=[N+]([O-])c1cccc(NCO)c1 + chlorine (ClCl) ⇌ O=[N+]([O-])c1cc(Cl)cc(NCO)c1 + hydrogen chloride (Cl)	-28.4
O=CCCCCP(=O)(O)O + chlorine (ClCl) ⇌ O=CCCC(Cl)CP(=O)(O)O + hydrogen chloride (Cl)	-30.7
O=CCCCCP(=O)(O)O + chlorine (ClCl) ⇌ O=CCCCC(Cl)P(=O)(O)O + hydrogen chloride (Cl)	-26.1
C=CN1CCC(N)CC1 + 1,3-butadiene (C=CC=C) ⇌ NC1CCN(C2CC=CCC2)CC1	-33.6
C=CN1CCC(N)CC1 + hydrogen bromide (Br) ⇌ NC1CCN(CCBr)CC1	-9.4
COc1cc(OC)nc(OC(C)=O)c1 + water (O) ⇌ acetic acid (CC(=O)O) + COc1cc(O)nc(OC)c1	-6.4
COc1cc(OC)nc(OC(C)=O)c1 + chlorine (ClCl) ⇌ COc1cc(OC(C)=O)nc(OC)c1Cl + hydrogen chloride (Cl)	-24.3
C=CC(CF)OC=N + water (O) ⇌ CC(O)C(CF)OC=N	-13.7
C=CC(CF)OC=N + hydrogen bromide (Br) ⇌ N=COC(CF)CCBr	-18.3
FC1CCCc2scc(Br)c2CC1 + hydrogen chloride (Cl) ⇌ FC1CCCc2scc(Cl)c2CC1 + hydrogen bromide (Br)	1.6
FC1CCCc2scc(Br)c2CC1 + chlorine (ClCl) ⇌ FC1CCc2c(Br)csc2CCC1Cl + hydrogen chloride (Cl)	-27.0
N=C(Cc1ccccc1)CC(F)(F)F + nitric acid (O[N+](=O)[O-]) ⇌ N=C(Cc1cccc([N+](=O)[O-])c1)CC(F)(F)F + water (O)	-29.3
N=C(Cc1ccccc1)CC(F)(F)F + nitric acid (O[N+](=O)[O-]) ⇌ N=C(Cc1ccc([N+](=O)[O-])cc1)CC(F)(F)F + water (O)	-29.4
CC(=O)OCN(C)C(=O)CCO + water (O) ⇌ CNCOC(C)=O + O=C(O)CCO	3.3
CC(=O)OCN(C)C(=O)CCO + water (O) ⇌ acetic acid (CC(=O)O) + CN(CO)C(=O)CCO	1.8